Distorted molecules: computed positions (Å), relaxed positions (Å), forces (eV/Å, ±0.009) and work on the way back, half of force times distance (eV); atoms in the order of the SMILES, hydrogens last

C=CCCCC=C

Positions:
C1 -2.007 -0.911 1.112
C2 -1.074 -0.018 1.554
C3 0.391 -0.301 1.281
C4 1.023 0.950 0.728
C5 0.611 1.066 -0.760
C6 0.972 0.033 -1.613
C7 0.094 -0.853 -2.308
H8 -1.704 -1.750 0.508
H9 -3.145 -0.648 1.310
H10 -1.390 0.801 2.064
H11 0.567 -1.101 0.777
H12 0.767 -0.379 2.332
H13 0.822 1.874 1.227
H14 2.170 0.772 0.680
H15 1.049 2.007 -1.190
H16 -0.582 1.316 -0.815
H17 1.968 -0.173 -1.758
H18 0.390 -1.623 -2.950
H19 -1.054 -0.684 -2.237

Relaxed positions:
C1 -2.026 -0.895 1.067
C2 -1.093 -0.078 1.556
C3 0.381 -0.264 1.378
C4 1.037 0.925 0.670
C5 0.561 1.102 -0.772
C6 0.955 -0.043 -1.651
C7 0.099 -0.825 -2.308
H8 -1.754 -1.771 0.494
H9 -3.078 -0.711 1.230
H10 -1.404 0.797 2.119
H11 0.566 -1.179 0.814
H12 0.848 -0.386 2.358
H13 0.827 1.838 1.232
H14 2.121 0.793 0.679
H15 0.992 2.025 -1.171
H16 -0.524 1.218 -0.794
H17 2.019 -0.239 -1.737
H18 0.442 -1.639 -2.929
H19 -0.969 -0.665 -2.238

Forces:
C1 -1.584 2.408 1.018
C2 -0.302 -4.664 -2.852
C3 -1.792 6.556 6.209
C4 2.643 -1.465 -2.562
C5 -3.509 5.038 1.420
C6 -3.583 -5.428 -3.739
C7 -0.768 3.908 2.777
H8 -0.289 -0.205 0.036
H9 2.473 -0.990 -0.544
H10 -0.454 2.353 1.479
H11 0.942 -4.931 -3.216
H12 0.276 -0.493 -0.762
H13 -0.214 0.261 0.563
H14 -1.606 0.537 0.397
H15 -0.183 -0.517 0.527
H16 2.636 -0.877 0.148
H17 2.400 -0.348 -0.200
H18 0.756 -0.871 -0.726
H19 2.158 -0.271 0.026

Work:
C1 0.011
C2 0.140
C3 0.431
C4 0.111
C5 0.170
C6 0.308
C7 0.053
H8 0.009
H9 0.136
H10 0.039
H11 0.132
H12 0.003
H13 -0.004
H14 0.045
H15 0.006
H16 0.121
H17 0.071
H18 0.019
H19 0.089

Sum of the work: 1.890 eV. Energy above the relaxed shape: 1.874 eV

CN(C)[C@@H](O)[C@H](O)C[SiH3]

Positions:
C1 -0.406 -1.730 0.869
N2 -0.079 -0.262 0.825
C3 0.068 0.172 2.222
C4 1.016 0.018 -0.007
O5 2.161 -0.847 0.131
C6 0.616 0.014 -1.434
O7 1.731 0.284 -2.240
C8 -0.435 1.068 -1.740
Si9 -2.007 1.072 -0.699
H10 0.323 -2.315 1.377
H11 -0.491 -2.099 -0.132
H12 -1.368 -1.834 1.369
H13 0.897 -0.355 2.756
H14 0.308 1.270 2.237
H15 -0.851 0.010 2.792
H16 1.344 1.037 0.225
H17 2.672 -0.653 0.905
H18 0.245 -1.004 -1.699
H19 2.426 -0.268 -1.924
H20 0.005 2.070 -1.655
H21 -0.746 1.009 -2.814
H22 -1.882 1.804 0.597
H23 -3.005 1.844 -1.476
H24 -2.588 -0.275 -0.473

Relaxed positions:
C1 -0.420 -1.728 0.878
N2 -0.070 -0.314 0.866
C3 0.093 0.179 2.223
C4 1.032 0.026 0.005
O5 2.155 -0.853 0.108
C6 0.608 0.016 -1.457
O7 1.732 0.286 -2.278
C8 -0.440 1.073 -1.735
Si9 -2.001 1.079 -0.686
H10 0.332 -2.335 1.392
H11 -0.530 -2.105 -0.134
H12 -1.375 -1.843 1.386
H13 0.894 -0.338 2.769
H14 0.306 1.246 2.204
H15 -0.835 0.028 2.772
H16 1.343 1.044 0.254
H17 2.670 -0.617 0.881
H18 0.209 -0.975 -1.699
H19 2.441 -0.282 -1.961
H20 0.035 2.055 -1.647
H21 -0.745 0.983 -2.780
H22 -1.863 1.796 0.596
H23 -2.997 1.847 -1.475
H24 -2.574 -0.266 -0.483

Forces:
C1 -0.794 1.491 -0.345
N2 -0.988 -1.988 1.674
C3 0.939 1.058 -0.066
C4 1.373 1.029 0.859
O5 -0.585 -0.419 -0.789
C6 -0.581 -0.707 -1.316
O7 -0.283 0.780 -0.665
C8 -0.489 0.084 -0.611
Si9 0.023 0.034 0.352
H10 0.775 -0.311 0.544
H11 -0.149 -0.236 -0.467
H12 0.039 -0.012 -0.068
H13 -0.477 0.197 -0.334
H14 -0.298 -0.972 0.016
H15 0.101 -0.009 -0.315
H16 0.007 0.064 0.020
H17 0.110 0.349 0.494
H18 -0.062 0.568 0.168
H19 0.880 -0.625 0.326
H20 0.133 -0.170 0.105
H21 0.302 -0.191 0.820
H22 -0.006 -0.139 -0.258
H23 -0.032 -0.001 -0.079
H24 0.061 0.121 -0.063

Work:
C1 0.005
N2 0.082
C3 0.015
C4 0.020
O5 0.012
C6 0.017
O7 0.013
C8 0.000
Si9 0.002
H10 0.011
H11 0.004
H12 -0.001
H13 0.000
H14 0.012
H15 0.004
H16 0.001
H17 0.000
H18 0.009
H19 0.005
H20 0.004
H21 0.017
H22 0.001
H23 0.000
H24 0.001

Sum of the work: 0.234 eV. Energy above the relaxed shape: 0.233 eV

CS/C(=C\CCl)C1CC1

Positions:
C1 1.318 -2.248 0.109
S2 1.888 -0.571 0.451
C3 0.481 0.402 0.012
C4 0.169 1.496 0.723
C5 0.678 2.067 1.916
Cl6 -0.443 2.194 3.252
C7 -0.243 0.011 -1.224
C8 -1.421 -0.931 -1.135
C9 -1.632 0.506 -1.509
H10 0.460 -2.500 0.726
H11 2.152 -2.895 0.370
H12 1.077 -2.379 -0.941
H13 -0.613 2.146 0.351
H14 1.488 1.158 2.380
H15 1.340 2.861 1.895
H16 0.396 -0.132 -2.086
H17 -1.522 -1.686 -1.900
H18 -1.733 -1.228 -0.145
H19 -1.870 0.738 -2.536
H20 -2.108 1.140 -0.778

Relaxed positions:
C1 1.318 -2.248 0.109
S2 1.888 -0.571 0.451
C3 0.481 0.402 0.012
C4 0.169 1.496 0.723
C5 0.813 1.915 1.993
Cl6 -0.443 2.194 3.252
C7 -0.243 0.011 -1.224
C8 -1.421 -0.931 -1.135
C9 -1.632 0.506 -1.509
H10 0.460 -2.500 0.726
H11 2.152 -2.895 0.370
H12 1.077 -2.379 -0.941
H13 -0.613 2.146 0.351
H14 1.488 1.158 2.380
H15 1.340 2.861 1.895
H16 0.396 -0.132 -2.086
H17 -1.522 -1.686 -1.900
H18 -1.733 -1.228 -0.145
H19 -1.870 0.738 -2.536
H20 -2.108 1.140 -0.778

Forces:
C1 -0.024 0.016 -0.021
S2 0.013 0.088 0.072
C3 0.267 -0.005 0.285
C4 -1.712 0.722 -1.871
C5 4.025 -5.493 3.575
Cl6 -0.862 0.514 0.214
C7 -0.081 0.042 0.021
C8 -0.007 0.004 -0.001
C9 0.001 -0.013 -0.014
H10 -0.002 -0.008 0.003
H11 0.003 0.002 0.003
H12 -0.001 -0.008 -0.003
H13 -0.368 -0.289 -0.602
H14 -1.951 2.399 -1.275
H15 0.655 2.044 -0.418
H16 0.016 0.004 0.024
H17 0.001 -0.011 0.005
H18 0.005 0.002 -0.003
H19 0.006 -0.010 0.006
H20 0.017 0.002 0.001

Work:
C1 0.000
S2 0.000
C3 0.000
C4 0.000
C5 0.827
Cl6 0.000
C7 0.000
C8 0.000
C9 0.000
H10 0.000
H11 0.000
H12 0.000
H13 0.000
H14 0.000
H15 0.000
H16 0.000
H17 0.000
H18 0.000
H19 0.000
H20 0.000

Sum of the work: 0.827 eV. Energy above the relaxed shape: 0.977 eV

CP(C)C/C(O)=C/Cc1ccccc1

Positions:
C1 2.514 2.772 -2.618
P2 1.260 1.466 -2.340
C3 2.172 0.367 -1.193
C4 0.189 2.350 -1.109
C5 -0.904 1.455 -0.624
O6 -1.743 0.965 -1.594
C7 -1.086 1.108 0.651
C8 -2.125 0.131 1.119
C9 -1.511 -1.214 1.434
C10 -0.952 -1.946 0.325
C11 -0.358 -3.203 0.677
C12 -0.314 -3.687 1.982
C13 -0.869 -2.936 3.010
C14 -1.464 -1.706 2.735
H15 3.329 2.367 -3.217
H16 2.919 3.150 -1.679
H17 2.069 3.597 -3.173
H18 2.940 -0.177 -1.742
H19 1.481 -0.357 -0.760
H20 2.640 0.933 -0.385
H21 0.786 2.704 -0.267
H22 -0.238 3.218 -1.620
H23 -1.317 1.078 -2.450
H24 -0.405 1.521 1.383
H25 -2.881 0.013 0.343
H26 -2.625 0.514 2.010
H27 -0.984 -1.598 -0.607
H28 0.069 -3.783 -0.130
H29 0.147 -4.641 2.194
H30 -0.842 -3.304 4.027
H31 -1.899 -1.127 3.539

Relaxed positions:
C1 2.514 2.772 -2.618
P2 1.260 1.466 -2.340
C3 2.172 0.367 -1.193
C4 0.189 2.350 -1.109
C5 -0.904 1.455 -0.624
O6 -1.743 0.965 -1.594
C7 -1.086 1.108 0.651
C8 -2.125 0.131 1.119
C9 -1.511 -1.214 1.434
C10 -0.950 -1.976 0.407
C11 -0.358 -3.203 0.677
C12 -0.314 -3.687 1.982
C13 -0.869 -2.936 3.010
C14 -1.464 -1.706 2.735
H15 3.329 2.367 -3.217
H16 2.919 3.150 -1.679
H17 2.069 3.597 -3.173
H18 2.940 -0.177 -1.742
H19 1.481 -0.357 -0.760
H20 2.640 0.933 -0.385
H21 0.786 2.704 -0.267
H22 -0.238 3.218 -1.620
H23 -1.317 1.078 -2.450
H24 -0.405 1.521 1.383
H25 -2.881 0.013 0.343
H26 -2.625 0.514 2.010
H27 -0.984 -1.598 -0.607
H28 0.069 -3.783 -0.130
H29 0.147 -4.641 2.194
H30 -0.842 -3.304 4.027
H31 -1.899 -1.127 3.539

Forces:
C1 0.012 -0.014 -0.025
P2 -0.012 0.002 0.001
C3 -0.005 0.012 0.010
C4 -0.004 0.002 -0.018
C5 0.013 0.029 -0.034
O6 -0.003 -0.009 -0.011
C7 -0.026 -0.022 0.050
C8 -0.066 0.082 0.131
C9 0.334 -0.133 -1.607
C10 0.291 -2.574 6.574
C11 -0.456 1.245 -1.183
C12 -0.118 0.270 -0.103
C13 -0.005 -0.010 0.046
C14 0.109 -0.140 -0.274
H15 -0.006 0.007 0.008
H16 0.006 0.007 0.017
H17 -0.003 0.005 0.002
H18 0.006 -0.004 0.003
H19 0.004 -0.001 0.003
H20 -0.001 -0.011 -0.014
H21 -0.001 0.001 0.004
H22 0.004 -0.008 0.006
H23 0.001 -0.004 0.006
H24 0.011 0.003 0.007
H25 0.002 0.003 0.018
H26 -0.016 0.034 -0.008
H27 -0.125 1.319 -3.561
H28 0.057 -0.142 0.068
H29 -0.001 0.015 -0.050
H30 0.000 0.008 -0.020
H31 0.000 0.026 -0.045

Work:
C1 0.000
P2 0.000
C3 0.000
C4 0.000
C5 0.000
O6 0.000
C7 0.000
C8 0.000
C9 0.000
C10 0.308
C11 0.000
C12 0.000
C13 0.000
C14 0.000
H15 0.000
H16 0.000
H17 0.000
H18 0.000
H19 0.000
H20 0.000
H21 0.000
H22 0.000
H23 0.000
H24 0.000
H25 0.000
H26 0.000
H27 0.000
H28 0.000
H29 0.000
H30 0.000
H31 0.000

Sum of the work: 0.308 eV. Energy above the relaxed shape: 0.296 eV

OCCc1ccc(B(O)O)cc1

Positions:
O1 2.264 -2.044 -1.603
C2 2.585 -2.081 -0.242
C3 2.534 -0.677 0.452
C4 1.155 -0.117 0.358
C5 0.185 -0.477 1.223
C6 -1.086 0.043 1.140
C7 -1.484 0.856 0.113
B8 -2.922 1.435 -0.024
O9 -3.201 2.231 -1.102
O10 -3.868 1.064 0.875
C11 -0.485 1.263 -0.847
C12 0.824 0.716 -0.692
H13 1.394 -1.625 -1.735
H14 1.889 -2.765 0.302
H15 3.609 -2.509 -0.156
H16 2.820 -0.817 1.497
H17 3.245 -0.078 -0.070
H18 0.413 -1.117 2.080
H19 -1.877 -0.209 1.847
H20 -4.110 2.575 -1.148
H21 -4.703 1.452 0.782
H22 -0.738 1.859 -1.680
H23 1.601 1.016 -1.458

Relaxed positions:
O1 2.287 -2.040 -1.613
C2 2.581 -2.090 -0.229
C3 2.530 -0.713 0.428
C4 1.154 -0.118 0.337
C5 0.170 -0.458 1.268
C6 -1.122 0.036 1.148
C7 -1.476 0.885 0.092
B8 -2.925 1.440 -0.041
O9 -3.205 2.260 -1.099
O10 -3.842 1.079 0.908
C11 -0.487 1.222 -0.837
C12 0.808 0.730 -0.716
H13 1.414 -1.649 -1.711
H14 1.896 -2.768 0.289
H15 3.586 -2.501 -0.153
H16 2.826 -0.816 1.473
H17 3.254 -0.064 -0.066
H18 0.423 -1.111 2.094
H19 -1.869 -0.232 1.882
H20 -4.107 2.578 -1.143
H21 -4.718 1.444 0.789
H22 -0.737 1.879 -1.659
H23 1.564 1.008 -1.441

Forces:
O1 -0.390 0.349 -0.587
C2 -0.101 -0.242 1.232
C3 -0.280 -1.664 -0.197
C4 1.448 0.235 -1.131
C5 -0.826 -0.772 2.352
C6 -1.330 -0.517 0.571
C7 0.951 1.812 -2.055
B8 -0.133 -0.200 -0.389
O9 -0.486 0.429 -0.045
O10 1.499 -0.826 0.682
C11 0.630 -2.353 2.056
C12 -0.530 1.946 -2.116
H13 0.619 -0.288 0.325
H14 0.449 0.386 -0.276
H15 -0.698 0.359 -0.161
H16 0.109 0.112 -0.116
H17 0.508 0.696 -0.146
H18 0.053 0.104 -0.348
H19 0.502 -0.183 0.083
H20 0.704 -0.319 0.061
H21 -1.661 0.738 -0.225
H22 -0.177 0.644 -0.648
H23 -0.857 -0.447 1.077

Work:
O1 -0.001
C2 0.009
C3 0.033
C4 0.011
C5 0.052
C6 0.028
C7 0.052
B8 0.003
O9 0.007
O10 0.025
C11 0.058
C12 0.043
H13 0.014
H14 0.003
H15 0.009
H16 0.002
H17 0.007
H18 -0.002
H19 0.006
H20 0.001
H21 0.009
H22 0.000
H23 0.027

Sum of the work: 0.393 eV. Energy above the relaxed shape: 0.397 eV